Bond dissociation enthalpy by substituent (calculated, isolated molecules, 298.15 K, machine-learned potential, ±0.5 kcal/mol):

| substituent | molecule | product | bond dissociation enthalpy (kcal/mol) |
| --- | --- | --- | --- |
| amino | NN1CC(C=O)CC1=O | NN1CC(C=O)[CH]C1=O + [H] | 95.6 |
| vinyl | C=CN1CC(C=O)CC1=O | C=CN1CC(C=O)[CH]C1=O + [H] | 94.6 |
| fluoro | O=CC1CC(=O)N(F)C1 | O=CC1[CH]C(=O)N(F)C1 + [H] | 95.5 |
| nitro | O=CC1CC(=O)N([N+](=O)[O-])C1 | O=CC1[CH]C(=O)N([N+](=O)[O-])C1 + [H] | 95.1 |
| acetamido | CC(=O)NN1CC(C=O)CC1=O | CC(=O)NN1CC(C=O)[CH]C1=O + [H] | 95.9 |
| isopropyl | CC(C)N1CC(C=O)CC1=O | CC(C)N1CC(C=O)[CH]C1=O + [H] | 95.7 |
| chloro | O=CC1CC(=O)N(Cl)C1 | O=CC1[CH]C(=O)N(Cl)C1 + [H] | 95.6 |
| benzyl | O=CC1CC(=O)N(Cc2ccccc2)C1 | O=CC1[CH]C(=O)N(Cc2ccccc2)C1 + [H] | 95.6 |
| phenyl | O=CC1CC(=O)N(c2ccccc2)C1 | O=CC1[CH]C(=O)N(c2ccccc2)C1 + [H] | 94.7 |
| trifluoromethyl | O=CC1CC(=O)N(C(F)(F)F)C1 | O=CC1[CH]C(=O)N(C(F)(F)F)C1 + [H] | 95.3 |
| acetoxy | CC(=O)ON1CC(C=O)CC1=O | CC(=O)ON1CC(C=O)[CH]C1=O + [H] | 96.1 |
| hydroxymethyl | O=CC1CC(=O)N(CO)C1 | O=CC1[CH]C(=O)N(CO)C1 + [H] | 95.5 |